**Conformers, calculated (gas phase, atoms numbered as in the SMILES, hydrogens last, ±0.4 kJ/mol)**

O=S(=O)(c1cocn1)[C@H]1CCCS1

conformer	shape	ΔE (kJ/mol)
1	O1-S2-C4-C5 6°; O1-S2-C9-C10 -60°	0.0
2	O1-S2-C4-C5 -124°; O1-S2-C9-C10 67°	2.3
3	O1-S2-C4-C5 -2°; O1-S2-C9-C10 177°	3.5
4	O1-S2-C4-C5 139°; O1-S2-C9-C10 56°	4.9

O=S(=O)(c1conn1)[C@H]1C[C@H]2NCC[C@]21S(=O)(=O)Cc1cnno1

conformer	shape	ΔE (kJ/mol)
1	O1-S2-C4-C5 -130°; O1-S2-C9-C10 72°; C14-C15-S16-O17 59°; C15-S16-C19-C20 60°; S16-C19-C20-C21 77°	0.0
2	O1-S2-C4-C5 -12°; O1-S2-C9-C10 -161°; C14-C15-S16-O17 -174°; C15-S16-C19-C20 104°; S16-C19-C20-C21 107°	4.0
3	O1-S2-C4-C5 -12°; O1-S2-C9-C10 -168°; C14-C15-S16-O17 -176°; C15-S16-C19-C20 59°; S16-C19-C20-C21 -115°; hydrogen bond N12-H···O3 2.29 Å	8.2
4	O1-S2-C4-C5 -132°; O1-S2-C9-C10 -38°; C14-C15-S16-O17 -174°; C15-S16-C19-C20 -65°; S16-C19-C20-C21 -70°	10.6
5	O1-S2-C4-C5 -130°; O1-S2-C9-C10 -35°; C14-C15-S16-O17 174°; C15-S16-C19-C20 68°; S16-C19-C20-C21 71°	11.0

O=S(=O)(c1cscn1)[C@H]1CC[C@H](/N=C\[C@@H]2CCCS2)C1

conformer	shape	ΔE (kJ/mol)
1	O1-S2-C4-C5 119°; O1-S2-C9-C10 172°; C11-C12-N13-C14 164°; N13-C14-C15-C16 -135°	0.0
2	O1-S2-C4-C5 0°; O1-S2-C9-C10 -178°; C11-C12-N13-C14 100°; N13-C14-C15-C16 -138°	3.0
3	O1-S2-C4-C5 -121°; O1-S2-C9-C10 70°; C11-C12-N13-C14 93°; N13-C14-C15-C16 -139°	3.0
4	O1-S2-C4-C5 -1°; O1-S2-C9-C10 -178°; C11-C12-N13-C14 127°; N13-C14-C15-C16 -149°	3.4
5	O1-S2-C4-C5 129°; O1-S2-C9-C10 53°; C11-C12-N13-C14 160°; N13-C14-C15-C16 -137°	5.4

O=S(=O)(c1cscn1)[C@H]1CN(C(F)(F)F)CCC[C@H]1B(O)O

conformer	shape	ΔE (kJ/mol)
1	O1-S2-C4-C5 1°; O1-S2-C9-C10 -31°; C10-N11-C12-F13 54°; C18-C19-B20-O21 -150°; C19-B20-O21-H35 -7°; hydrogen bond O21-H···O3 2.18 Å	0.0
2	O1-S2-C4-C5 -135°; O1-S2-C9-C10 -38°; C10-N11-C12-F13 -64°; C18-C19-B20-O21 -140°; C19-B20-O21-H35 -11°	5.2
3	O1-S2-C4-C5 -18°; O1-S2-C9-C10 -61°; C10-N11-C12-F13 175°; C18-C19-B20-O21 16°; C19-B20-O21-H35 15°	15.4
4	O1-S2-C4-C5 -120°; O1-S2-C9-C10 -39°; C10-N11-C12-F13 66°; C18-C19-B20-O21 -16°; C19-B20-O21-H35 -178°	16.2
5	O1-S2-C4-C5 -7°; O1-S2-C9-C10 171°; C10-N11-C12-F13 -53°; C18-C19-B20-O21 -111°; C19-B20-O21-H35 -179°	22.1

O=S(=O)(c1cscn1)[C@H]1CN(C(F)(F)F)CCC[C@@H]1B(O)O

conformer	shape	ΔE (kJ/mol)
1	O1-S2-C4-C5 123°; O1-S2-C9-C10 -179°; C10-N11-C12-F13 64°; C18-C19-B20-O21 98°; C19-B20-O21-H35 14°	0.0
2	O1-S2-C4-C5 0°; O1-S2-C9-C10 173°; C10-N11-C12-F13 -53°; C18-C19-B20-O21 -68°; C19-B20-O21-H35 -10°	2.8
3	O1-S2-C4-C5 -11°; O1-S2-C9-C10 -49°; C10-N11-C12-F13 -56°; C18-C19-B20-O21 108°; C19-B20-O21-H35 16°	6.9
4	O1-S2-C4-C5 -1°; O1-S2-C9-C10 151°; C10-N11-C12-F13 66°; C18-C19-B20-O21 -118°; C19-B20-O21-H35 -16°; hydrogen bond O21-H···O1 1.86 Å	16.3
5	O1-S2-C4-C5 85°; O1-S2-C9-C10 43°; C10-N11-C12-F13 -54°; C18-C19-B20-O21 -25°; C19-B20-O21-H35 178°; hydrogen bond O22-H···O3 2.05 Å	22.1

O=S(=O)(c1n[nH]c(B(O)O)n1)c1ncns1

conformer	shape	ΔE (kJ/mol)
1	O1-S2-C4-N5 -2°; N6-C7-B8-O9 -179°; C7-B8-O9-H18 1°; C7-B8-O10-H19 -180°; O1-S2-C12-N13 -53°	0.0
2	O1-S2-C4-N5 32°; N6-C7-B8-O9 -1°; C7-B8-O9-H18 180°; C7-B8-O10-H19 0°; O1-S2-C12-N13 -174°	1.8
3	O1-S2-C4-N5 157°; N6-C7-B8-O9 -180°; C7-B8-O9-H18 180°; C7-B8-O10-H19 180°; O1-S2-C12-N13 -47°	29.0
4	O1-S2-C4-N5 -171°; N6-C7-B8-O9 -180°; C7-B8-O9-H18 -180°; C7-B8-O10-H19 180°; O1-S2-C12-N13 -55°	29.1